Enthalpies of isomers (computed, isolated molecules, 298.15 K)

**C4H4N4O4 (±0.5 kcal/mol)**

isomer: enthalpy above the lowest of these (kcal/mol)
N[C@H](C=O)c1nnoc1[N+](=O)[O-]: 123.5
COC(=O)O/N=C/c1nnno1: 86.6
COC(=O)NC(=O)c1nnon1: 49.1
O=C(O/C=N\O)c1n[nH]c(O)n1: 40.5
O=C(O)C(=C(O)O)c1nn[nH]n1: 0.0

**C5H4BrF3O (±0.2 kcal/mol)**

O=C(/C=C\Br)CC(F)(F)F: 2.7
O=C(/C=C/Br)CC(F)(F)F: 0.0

**C13H18N4O2 (±0.3 kcal/mol)**

O=C(Nc1nnco1)[C@]12CCC[C@@]13CCC[C@@H]3CN2: 62.7
O=C(Nc1nnco1)[C@]12CCC[C@@]13CCC[C@H]3CN2: 17.2
O=C(Nc1nnco1)[C@]12CCC[C@]13CCC[C@H]3CN2: 9.3
O=C(Nc1nnco1)[C@]12CCC[C@]13CCC[C@@H]3CN2: 0.0

**C10H23BN3O2P (±0.3 kcal/mol)**

C=C[C@]1(P(C)C)CN[C@H](N)[C@H](B(O)O)[C@@H](N)C1: 6.8
C=C[C@]1(P(C)C)CN[C@H](N)[C@H](B(O)O)[C@H](N)C1: 2.4
C=C[C@]1(P(C)C)CN[C@H](N)[C@@H](B(O)O)[C@@H](N)C1: 1.1
C=C[C@]1(P(C)C)CN[C@H](N)[C@@H](B(O)O)[C@H](N)C1: 0.0

**C14H12BN3O4S (±1 kcal/mol)**

O=S(=O)(Nc1cccnc1)c1ccc2cc(B(O)O)cnc2c1: 0.2
O=S(=O)(Nc1ccccc1)c1cc2cnccc2c(B(O)O)n1: 0.0

**C8H13NO3 (±0.2 kcal/mol)**

CC[C@H](O)/C=C\C(=O)NC(C)=O: 0.8
CC[C@H](O)/C=C/C(=O)NC(C)=O: 0.0

**C5H8N2S2 (±0.4 kcal/mol)**

CC#CNC(=S)NSC: 41.0
CSc1csc(CN)n1: 0.0

**C6H8O2S (±0.19 kcal/mol)**

C[S@](=O)/C=C\C=C/C=O: 5.3
C[S@](=O)/C=C/C=C\C=O: 2.4
C[S@](=O)/C=C\C=C\C=O: 2.0
C[S@](=O)/C=C/C=C/C=O: 0.0